## Proton affinities of CN1CC(S(=O)(=O)Nc2ccccc2)CCC1(C)C(F)(F)F, computed (gas phase, 298.15 K, from a machine-learned potential, ±3 kJ/mol)

ion formed: atom; proton affinity (kJ/mol)
- C[NH+]1CC(S(=O)(=O)Nc2ccccc2)CCC1(C)C(F)(F)F: N; 965